Acidities (calculated, gas phase, 298.15 K, machine-learned potential, ±2 kJ/mol)

CC(C)c1nsnc1S(N)(=O)=O

ion formed,atom,deprotonation enthalpy (kJ/mol)
CC(C)c1nsnc1S([NH-])(=O)=O,N,1395.6

CC(C)c1occc1N

ion formed,atom,deprotonation enthalpy (kJ/mol)
CC(C)c1occc1[NH-],N,1566.5

CC(C)c1scnc1S

ion formed,atom,deprotonation enthalpy (kJ/mol)
CC(C)c1scnc1[S-],S,1412.5

CC(C)n1c(N)nnc1S(=O)(=O)Nc1nnc(C(N)O)o1

ion formed,atom,deprotonation enthalpy (kJ/mol)
CC(C)n1c(N)nnc1S(=O)(=O)[N-]c1nnc(C(N)O)o1,N,1319.4
CC(C)n1c([NH-])nnc1S(=O)(=O)Nc1nnc(C(N)O)o1,N,1390.0
CC(C)n1c(N)nnc1S(=O)(=O)Nc1nnc(C(N)[O-])o1,O,1408.5
CC(C)n1c(N)nnc1S(=O)(=O)Nc1nnc(C([NH-])O)o1,N,1441.6

CC(C)n1ccc(S)c1

ion formed,atom,deprotonation enthalpy (kJ/mol)
CC(C)n1ccc([S-])c1,S,1468.1